## Reaction energies, computed (gas phase, 298.15 K, from a machine-learned potential, ±3 kJ/mol)

{"reaction": "CCCC1CCCCC1 + methane (C) → methylcyclohexane (CC1CCCCC1) + propane (CCC)", "reaction_enthalpy_kj_per_mol": 8.7}
{"reaction": "CCCC1CCCCC1 + chlorine (ClCl) → CCCC1CCCCC1Cl + hydrogen chloride (Cl)", "reaction_enthalpy_kj_per_mol": -136.1}
{"reaction": "CCCC1CCCCC1 + chlorine (ClCl) → CCCC1(Cl)CCCCC1 + hydrogen chloride (Cl)", "reaction_enthalpy_kj_per_mol": -142.8}
{"reaction": "CCCC1CCCCC1 + methane (C) → ethane (CC) + ethylcyclohexane (CCC1CCCCC1)", "reaction_enthalpy_kj_per_mol": 11.2}
{"reaction": "CCCOC1CC1OC + methane (C) → ethane (CC) + CCOC1CC1OC", "reaction_enthalpy_kj_per_mol": 11.7}
{"reaction": "CCCOC1CC1OC + chlorine (ClCl) → CCCOC1(Cl)CC1OC + hydrogen chloride (Cl)", "reaction_enthalpy_kj_per_mol": -129.9}
{"reaction": "CCCOC1CC1OC + methane (C) → propane (CCC) + COC1CC1OC", "reaction_enthalpy_kj_per_mol": 25.0}
{"reaction": "CCCOC1CC1OC + chlorine (ClCl) → CCCOC1CC1OCCl + hydrogen chloride (Cl)", "reaction_enthalpy_kj_per_mol": -135.2}
{"reaction": "CCCOC1CC1OC + hydrogen ([H][H]) → CCCOCC(C)OC", "reaction_enthalpy_kj_per_mol": -160.3}
{"reaction": "CCCOC1CC1OC + hydrogen ([H][H]) → CCCOCCCOC", "reaction_enthalpy_kj_per_mol": -153.9}
{"reaction": "CCCOc1nnno1 + methane (C) → ethane (CC) + CCOc1nnno1", "reaction_enthalpy_kj_per_mol": 11.1}
{"reaction": "CCCOc1nnno1 + chlorine (ClCl) → CCC(Cl)Oc1nnno1 + hydrogen chloride (Cl)", "reaction_enthalpy_kj_per_mol": -121.4}
{"reaction": "CCCOc1nnno1 + methane (C) → propane (CCC) + COc1nnno1", "reaction_enthalpy_kj_per_mol": 26.5}
{"reaction": "CCCOc1nnno1 + chlorine (ClCl) → CC(Cl)COc1nnno1 + hydrogen chloride (Cl)", "reaction_enthalpy_kj_per_mol": -121.9}